Computed effects of one substituent (gas phase)

**Length of the N-S bond**

| substituent | molecule | length of the N-S bond (Å) |
| --- | --- | --- |
| dimethylamino | CN(C)CNS(=O)(=O)c1cccc(C(=O)O)c1 | 1.622 |
| carbamoyl | NC(=O)CNS(=O)(=O)c1cccc(C(=O)O)c1 | 1.626 |
| isopropyl | CC(C)CNS(=O)(=O)c1cccc(C(=O)O)c1 | 1.629 |
| cyclopropyl | O=C(O)c1cccc(S(=O)(=O)NCC2CC2)c1 | 1.629 |
| tert-butyl | CC(C)(C)CNS(=O)(=O)c1cccc(C(=O)O)c1 | 1.629 |
| ethyl | CCCNS(=O)(=O)c1cccc(C(=O)O)c1 | 1.630 |
| amino | NCNS(=O)(=O)c1cccc(C(=O)O)c1 | 1.631 |
| acetoxy | CC(=O)OCNS(=O)(=O)c1cccc(C(=O)O)c1 | 1.638 |
| acetyl | CC(=O)CNS(=O)(=O)c1cccc(C(=O)O)c1 | 1.640 |
| chloro | O=C(O)c1cccc(S(=O)(=O)NCCl)c1 | 1.644 |
| bromo | O=C(O)c1cccc(S(=O)(=O)NCBr)c1 | 1.645 |
| cyano | N#CCNS(=O)(=O)c1cccc(C(=O)O)c1 | 1.646 |

**Length of the N:O bond**

| substituent | molecule | length of the N:O bond (Å) |
| --- | --- | --- |
| carboxy | C=Cc1cc(C(=O)O)on1 | 1.383 |
| methoxycarbonyl | C=Cc1cc(C(=O)OC)on1 | 1.383 |
| trifluoromethyl | C=Cc1cc(C(F)(F)F)on1 | 1.389 |
| carbamoyl | C=Cc1cc(C(N)=O)on1 | 1.389 |
| H | C=Cc1ccon1 | 1.389 |
| 4-aminophenyl | C=Cc1cc(-c2ccc(N)cc2)on1 | 1.390 |
| tert-butyl | C=Cc1cc(C(C)(C)C)on1 | 1.391 |
| benzyl | C=Cc1cc(Cc2ccccc2)on1 | 1.393 |
| bromo | C=Cc1cc(Br)on1 | 1.397 |
| mercapto | C=Cc1cc(S)on1 | 1.399 |
| trifluoromethoxy | C=Cc1cc(OC(F)(F)F)on1 | 1.402 |
| hydroxy | C=Cc1cc(O)on1 | 1.409 |